Electron affinities of radicals, calculated (gas phase, 298.15 K, from a machine-learned potential, ±0.4 kcal/mol)

radical	anion	electron affinity (kcal/mol)
C=CC1CCC[N]1	C=CC1CCC[N-]1	20.4